**Geometry and vibrations of CC(=O)c1cc(F)nc(C(C)C)c1, C10H12FNO (computed, gas phase, Å, at the energy minimum)**

Vibrational wavenumbers, cm⁻¹: 33, 40, 108, 140, 153, 172, 199, 228, 231, 261, 277, 326, 364, 394, 446, 476, 530, 565, 600, 641, 657, 677, 764, 840, 876, 918, 919, 938, 978, 980, 998, 1009, 1048, 1104, 1133, 1138, 1181, 1215, 1233, 1287, 1338, 1349, 1393, 1398, 1399, 1416, 1453, 1478, 1486, 1487, 1493, 1500, 1509, 1523, 1617, 1657, 1757, 3038, 3039, 3048, 3050, 3115, 3117, 3119, 3124, 3128, 3170, 3217, 3230
Zero-point energy: 126.8 kcal/mol
Entropy at 298.15 K (vibrations below 60 cm^-1 counted as 60): 467.6 J/(mol K)
Rotational constants (GHz): 1.157, 0.528, 0.394

25
C10H12FNO
F 3.1637 -0.2434 -0.8490
C 0.3496 4.0549 -0.9458
H -0.2459 -1.7966 2.7390
H 0.0466 -3.3712 -0.6769
C -0.8890 -1.9694 0.6696
H -0.2466 4.9607 -0.9657
C 0.1114 1.5516 -0.3607
C -0.1032 -0.7765 0.1940
C -0.2715 -2.5410 1.9436
H 1.2025 4.1898 -0.2809
N 1.1865 -1.0041 -0.1262
C -0.5102 2.9148 -0.4717
H -1.9009 -1.6237 0.8904
O -1.6762 3.0736 -0.1815
H 2.1083 2.0846 -1.0428
H -1.7030 0.6575 0.3476
C 1.4383 1.3173 -0.6891
H -1.4227 -2.6390 -1.3289
H -0.8501 -3.3959 2.2918
H 0.7387 3.8482 -1.9426
C -0.9571 -3.0316 -0.4254
C 1.8898 0.0112 -0.5410
C -0.6691 0.4847 0.0885
H 0.7483 -2.8689 1.7476
H -1.5381 -3.8876 -0.0839